Bonds broken and formed, calculated (isolated molecules, 298.15 K, bond dissociation enthalpies in kJ/mol, from a machine-learned potential, ±2 kJ/mol)

COC(=O)NCO + hydrogen peroxide (OO) → methyl hydroperoxide (COO) + O=C(O)NCO; broken O-C in COC(=O)NCO 422.8, O-O in hydrogen peroxide (OO) 209.5; formed O-O in methyl hydroperoxide (COO) 184.3, C-O in O=C(O)NCO 462.7; ΔH 632.3 - 647.0 = -14.7 kJ/mol

COCNC(=O)OCF + methane (C) → ethane (CC) + O=C(NCO)OCF; broken C-O in COCNC(=O)OCF 355.2, C-H in methane (C) 438.0; formed C-C in ethane (CC) 376.5, O-H in O=C(NCO)OCF 449.5; ΔH 793.2 - 826.0 = -32.8 kJ/mol

COCNC(=O)OCN + hydrogen bromide (Br) → NCBr + COCNC(=O)O; broken C-O in COCNC(=O)OCN 366.2, Br-H in hydrogen bromide (Br) 364.7; formed C-Br in NCBr 285.1, O-H in COCNC(=O)O 461.9; ΔH 730.9 - 747.0 = -16.1 kJ/mol